**Proton affinities (computed, isolated molecules, 298.15 K, from a machine-learned potential, ±2 kJ/mol)**

O=[N+]([O-])c1ccc(B(O)O)[nH]1

{"ion_formed": "O=[N+]([O-])c1ccc(B(O)[OH2+])[nH]1", "atom": "O", "proton_affinity_kj_per_mol": 721.7}

OC([SiH3])Cc1ccc(F)cc1

{"ion_formed": "[OH2+]C([SiH3])Cc1ccc(F)cc1", "atom": "O", "proton_affinity_kj_per_mol": 808.0}

COC(=O)c1ccc2nc(N(C)C)[nH]c2c1

{"ion_formed": "COC(=O)c1ccc2[nH+]c(N(C)C)[nH]c2c1", "atom": "N", "proton_affinity_kj_per_mol": 983.1}
{"ion_formed": "COC(=[OH+])c1ccc2nc(N(C)C)[nH]c2c1", "atom": "O", "proton_affinity_kj_per_mol": 908.1}
{"ion_formed": "COC(=O)c1ccc2nc([NH+](C)C)[nH]c2c1", "atom": "N", "proton_affinity_kj_per_mol": 883.1}

CS(=O)C1C=C1c1ccco1

{"ion_formed": "CS(=[OH+])C1C=C1c1ccco1", "atom": "O", "proton_affinity_kj_per_mol": 925.4}